# Conformers of C#C[C@@]1(C(=O)O)NC[C@@H]([C@@H](Cl)Nc2cnno2)[C@]1(C(C)=O)C(N)=O (calculated, gas phase, atoms numbered as in the SMILES, hydrogens last, ±0.4 kJ/mol)

{"conformer": "1", "shape": "C2-C3-C4-O5 132°; C3-C4-O6-H26 1°; C8-C9-C10-Cl11 -79°; C9-C10-N12-C13 161°; C10-N12-C13-C14 6°; hydrogen bond O6-H···O21 2.01 Å; hydrogen bond N7-H···O5 2.21 Å; hydrogen bond N12-H···N7 2.10 Å", "delta_e_kj_per_mol": 0.00}
{"conformer": "2", "shape": "C2-C3-C4-O5 -58°; C3-C4-O6-H26 26°; C8-C9-C10-Cl11 -56°; C9-C10-N12-C13 163°; C10-N12-C13-C14 165°; hydrogen bond O6-H···N7 2.07 Å; hydrogen bond N23-H···O21 1.98 Å", "delta_e_kj_per_mol": 3.16}
{"conformer": "3", "shape": "C2-C3-C4-O5 116°; C3-C4-O6-H26 -179°; C8-C9-C10-Cl11 -68°; C9-C10-N12-C13 167°; C10-N12-C13-C14 -1°; hydrogen bond N12-H···N7 2.18 Å; hydrogen bond N23-H···O21 2.09 Å", "delta_e_kj_per_mol": 9.40}
{"conformer": "4", "shape": "C2-C3-C4-O5 136°; C3-C4-O6-H26 178°; C8-C9-C10-Cl11 -65°; C9-C10-N12-C13 163°; C10-N12-C13-C14 -4°; hydrogen bond N12-H···N7 2.11 Å", "delta_e_kj_per_mol": 9.72}